Calculated bond dissociation enthalpy by substituent (isolated molecules, 298.15 K, ±0.5 kcal/mol)

substituent: molecule | product | bond dissociation enthalpy (kcal/mol)
- hydroxymethyl: NCC(=O)NCCO | NCC(=O)[N]CCO + [H] | 109.4
- tert-butyl: CC(C)(C)CNC(=O)CN | CC(C)(C)C[N]C(=O)CN + [H] | 108.3
- chloromethyl: NCC(=O)NCCCl | NCC(=O)[N]CCCl + [H] | 110.5
- dimethylamino: CN(C)CNC(=O)CN | CN(C)C[N]C(=O)CN + [H] | 108.8
- vinyl: C=CCNC(=O)CN | C=CC[N]C(=O)CN + [H] | 109.1
- aminomethyl: NCCNC(=O)CN | NCC[N]C(=O)CN + [H] | 107.7
- trimethylsilyl: C[Si](C)(C)CNC(=O)CN | C[Si](C)(C)C[N]C(=O)CN + [H] | 102.1
- dihydroxyboryl: NCC(=O)NCB(O)O | NCC(=O)[N]CB(O)O + [H] | 106.7
- 4-cyanophenyl: N#Cc1ccc(CNC(=O)CN)cc1 | N#Cc1ccc(C[N]C(=O)CN)cc1 + [H] | 110.2
- 4-pyridyl: NCC(=O)NCc1ccncc1 | NCC(=O)[N]Cc1ccncc1 + [H] | 109.6
- 2-thienyl: NCC(=O)NCc1cccs1 | NCC(=O)[N]Cc1cccs1 + [H] | 109.0
- methylsulfonyl: CS(=O)(=O)CNC(=O)CN | CS(=O)(=O)C[N]C(=O)CN + [H] | 112.5
- hydroxy: NCC(=O)NCO | NCC(=O)[N]CO + [H] | 110.0
- 4-fluorophenyl: NCC(=O)NCc1ccc(F)cc1 | NCC(=O)[N]Cc1ccc(F)cc1 + [H] | 109.7
- 4-nitrophenyl: NCC(=O)NCc1ccc([N+](=O)[O-])cc1 | NCC(=O)[N]Cc1ccc([N+](=O)[O-])cc1 + [H] | 110.3
- cyanomethyl: N#CCCNC(=O)CN | N#CCC[N]C(=O)CN + [H] | 112.1
- difluoromethyl: NCC(=O)NCC(F)F | NCC(=O)[N]CC(F)F + [H] | 111.9
- silyl: NCC(=O)NC[SiH3] | NCC(=O)[N]C[SiH3] + [H] | 103.9
- oxiranyl: NCC(=O)NCC1CO1 | NCC(=O)[N]CC1CO1 + [H] | 110.2
- mercapto: NCC(=O)NCS | NCC(=O)[N]CS + [H] | 109.0

- nitro: C=Cc1cccc(S(=O)(=O)NC[N+](=O)[O-])c1 | C=Cc1cccc(S(=O)(=O)N[CH][N+](=O)[O-])c1 + [H] | 90.6
- fluoro: C=Cc1cccc(S(=O)(=O)NCF)c1 | C=Cc1cccc(S(=O)(=O)N[CH]F)c1 + [H] | 99.9
- mercapto: C=Cc1cccc(S(=O)(=O)NCS)c1 | C=Cc1cccc(S(=O)(=O)N[CH]S)c1 + [H] | 91.9
- trifluoromethyl: C=Cc1cccc(S(=O)(=O)NCC(F)(F)F)c1 | C=Cc1cccc(S(=O)(=O)N[CH]C(F)(F)F)c1 + [H] | 95.4
- methoxy: C=Cc1cccc(S(=O)(=O)NCOC)c1 | C=Cc1cccc(S(=O)(=O)N[CH]OC)c1 + [H] | 94.2
- methylsulfonyl: C=Cc1cccc(S(=O)(=O)NCS(C)(=O)=O)c1 | C=Cc1cccc(S(=O)(=O)N[CH]S(C)(=O)=O)c1 + [H] | 93.5
- bromo: C=Cc1cccc(S(=O)(=O)NCBr)c1 | C=Cc1cccc(S(=O)(=O)N[CH]Br)c1 + [H] | 96.5
- acetoxy: C=Cc1cccc(S(=O)(=O)NCOC(C)=O)c1 | C=Cc1cccc(S(=O)(=O)N[CH]OC(C)=O)c1 + [H] | 100.2
- aminomethyl: C=Cc1cccc(S(=O)(=O)NCCN)c1 | C=Cc1cccc(S(=O)(=O)N[CH]CN)c1 + [H] | 94.1
- acetyl: C=Cc1cccc(S(=O)(=O)NCC(C)=O)c1 | C=Cc1cccc(S(=O)(=O)N[CH]C(C)=O)c1 + [H] | 83.3
- cyano: C=Cc1cccc(S(=O)(=O)NCC#N)c1 | C=Cc1cccc(S(=O)(=O)N[CH]C#N)c1 + [H] | 86.8
- amino: C=Cc1cccc(S(=O)(=O)NCN)c1 | C=Cc1cccc(S(=O)(=O)N[CH]N)c1 + [H] | 92.7
- formyl: C=Cc1cccc(S(=O)(=O)NCC=O)c1 | C=Cc1cccc(S(=O)(=O)N[CH]C=O)c1 + [H] | 80.9
- isopropyl: C=Cc1cccc(S(=O)(=O)NCC(C)C)c1 | C=Cc1cccc(S(=O)(=O)N[CH]C(C)C)c1 + [H] | 95.0
- cyclopropyl: C=Cc1cccc(S(=O)(=O)NCC2CC2)c1 | C=Cc1cccc(S(=O)(=O)N[CH]C2CC2)c1 + [H] | 93.6
- hydroxy: C=Cc1cccc(S(=O)(=O)NCO)c1 | C=Cc1cccc(S(=O)(=O)N[CH]O)c1 + [H] | 95.1
- ethynyl: C#CCNS(=O)(=O)c1cccc(C=C)c1 | C#C[CH]NS(=O)(=O)c1cccc(C=C)c1 + [H] | 84.1
- acetamido: C=Cc1cccc(S(=O)(=O)NCNC(C)=O)c1 | C=Cc1cccc(S(=O)(=O)N[CH]NC(C)=O)c1 + [H] | 95.0
- ethyl: C=Cc1cccc(S(=O)(=O)NCCC)c1 | C=Cc1cccc(S(=O)(=O)N[CH]CC)c1 + [H] | 94.9
- carboxy: C=Cc1cccc(S(=O)(=O)NCC(=O)O)c1 | C=Cc1cccc(S(=O)(=O)N[CH]C(=O)O)c1 + [H] | 85.6